**Conformers (calculated, isolated molecules, atoms numbered as in the SMILES, hydrogens last, ±0.4 kJ/mol)**

C[C@H]1CC[C@H]1[C@@H](C)/C(=C\Br)c1cc2c([nH]1)C[C@@H]2NN:

| conformer | shape | ΔE (kJ/mol) |
| --- | --- | --- |
| 1 | C4-C5-C6-C7 -176°; C5-C6-C8-C9 107°; C6-C8-C11-C12 -122°; C16-C17-N18-N19 -50°; C17-N18-N19-H40 -84° | 0.00 |
| 2 | C4-C5-C6-C7 -180°; C5-C6-C8-C9 128°; C6-C8-C11-C12 -47°; C16-C17-N18-N19 -59°; C17-N18-N19-H40 -78° | 2.34 |
| 3 | C4-C5-C6-C7 -177°; C5-C6-C8-C9 -56°; C6-C8-C11-C12 -28°; C16-C17-N18-N19 64°; C17-N18-N19-H40 86° | 4.73 |
| 4 | C4-C5-C6-C7 178°; C5-C6-C8-C9 137°; C6-C8-C11-C12 135°; C16-C17-N18-N19 82°; C17-N18-N19-H40 86° | 7.06 |
| 5 | C4-C5-C6-C7 -179°; C5-C6-C8-C9 -66°; C6-C8-C11-C12 -141°; C16-C17-N18-N19 -59°; C17-N18-N19-H40 -78° | 10.65 |

C[C@H]1CC[C@@H]1[C@H](C)/C(=C\Br)c1cc2c([nH]1)C[C@H]2NN:

| conformer | shape | ΔE (kJ/mol) |
| --- | --- | --- |
| 1 | C4-C5-C6-C7 -171°; C5-C6-C8-C9 -133°; C6-C8-C11-C12 -133°; C16-C17-N18-N19 -67°; C17-N18-N19-H40 87° | 0.00 |
| 2 | C4-C5-C6-C7 -172°; C5-C6-C8-C9 -127°; C6-C8-C11-C12 -127°; C16-C17-N18-N19 59°; C17-N18-N19-H40 78° | 0.28 |
| 3 | C4-C5-C6-C7 61°; C5-C6-C8-C9 -108°; C6-C8-C11-C12 -129°; C16-C17-N18-N19 -64°; C17-N18-N19-H40 -86° | 0.49 |
| 4 | C4-C5-C6-C7 180°; C5-C6-C8-C9 -116°; C6-C8-C11-C12 -53°; C16-C17-N18-N19 169°; C17-N18-N19-H40 -80° | 1.10 |
| 5 | C4-C5-C6-C7 -69°; C5-C6-C8-C9 -117°; C6-C8-C11-C12 -125°; C16-C17-N18-N19 164°; C17-N18-N19-H40 84° | 3.73 |

C=C/C=C(/C(=O)C(C)C)c1ccc(F)cc1:

| conformer | shape | ΔE (kJ/mol) |
| --- | --- | --- |
| 1 | C1-C2-C3-C4 178°; C3-C4-C5-O6 -18°; C4-C5-C7-C8 166°; C3-C4-C10-C11 118° | 0.00 |
| 2 | C1-C2-C3-C4 -178°; C3-C4-C5-O6 174°; C4-C5-C7-C8 84°; C3-C4-C10-C11 -124° | 1.51 |
| 3 | C1-C2-C3-C4 177°; C3-C4-C5-O6 -175°; C4-C5-C7-C8 -160°; C3-C4-C10-C11 -57° | 1.54 |
| 4 | C1-C2-C3-C4 -176°; C3-C4-C5-O6 22°; C4-C5-C7-C8 -125°; C3-C4-C10-C11 -123° | 2.95 |

CC(=O)OCOC(=O)NCc1ccccc1:

| conformer | shape | ΔE (kJ/mol) |
| --- | --- | --- |
| 1 | C1-C2-O4-C5 178°; C2-O4-C5-O6 -179°; O4-C5-O6-C7 82°; C5-O6-C7-O8 7°; O6-C7-N9-C10 172° | 0.00 |
| 2 | C1-C2-O4-C5 -178°; C2-O4-C5-O6 178°; O4-C5-O6-C7 -83°; C5-O6-C7-O8 -5°; O6-C7-N9-C10 171° | 0.22 |
| 3 | C1-C2-O4-C5 177°; C2-O4-C5-O6 177°; O4-C5-O6-C7 82°; C5-O6-C7-O8 7°; O6-C7-N9-C10 170° | 0.25 |
| 4 | C1-C2-O4-C5 176°; C2-O4-C5-O6 -180°; O4-C5-O6-C7 82°; C5-O6-C7-O8 4°; O6-C7-N9-C10 -171° | 0.28 |

CN1CCN[C@](Br)([C@H](O)NO)CC1:

| conformer | shape | ΔE (kJ/mol) |
| --- | --- | --- |
| 1 | N5-C6-C8-O9 172°; C6-C8-O9-H23 -48°; C6-C8-N10-O11 -173°; C8-N10-O11-H25 -49°; hydrogen bond O11-H···O9 2.29 Å | 0.00 |
| 2 | N5-C6-C8-O9 50°; C6-C8-O9-H23 -173°; C6-C8-N10-O11 174°; C8-N10-O11-H25 121° | 13.27 |
| 3 | N5-C6-C8-O9 45°; C6-C8-O9-H23 61°; C6-C8-N10-O11 77°; C8-N10-O11-H25 50° | 14.23 |
| 4 | N5-C6-C8-O9 178°; C6-C8-O9-H23 -83°; C6-C8-N10-O11 96°; C8-N10-O11-H25 -89°; hydrogen bond O9-H···O11 2.14 Å | 22.00 |
| 5 | N5-C6-C8-O9 -173°; C6-C8-O9-H23 -165°; C6-C8-N10-O11 -68°; C8-N10-O11-H25 -122°; hydrogen bond N5-H···O11 2.06 Å | 34.74 |

CN1CCN[C@](Br)([C@@H](O)NO)CC1:

| conformer | shape | ΔE (kJ/mol) |
| --- | --- | --- |
| 1 | N5-C6-C8-O9 45°; C6-C8-O9-H23 178°; C6-C8-N10-O11 -179°; C8-N10-O11-H25 -123° | 0.00 |
| 2 | N5-C6-C8-O9 48°; C6-C8-O9-H23 62°; C6-C8-N10-O11 173°; C8-N10-O11-H25 -127° | 0.68 |
| 3 | N5-C6-C8-O9 -63°; C6-C8-O9-H23 55°; C6-C8-N10-O11 -60°; C8-N10-O11-H25 -122°; hydrogen bond N5-H···O11 2.04 Å | 6.21 |
| 4 | N5-C6-C8-O9 174°; C6-C8-O9-H23 -60°; C6-C8-N10-O11 178°; C8-N10-O11-H25 48°; hydrogen bond O11-H···O9 2.16 Å | 15.05 |